# Enthalpies of homolysis, calculated (gas phase, 298.15 K, ±1.9 kJ/mol)

## C#CCN=CCN

bond	radicals formed	enthalpy of homolysis (kJ/mol)
C-N	C#C[CH2] + [N]=CCN	259
C-N	C#CCN=C[CH2] + amino radical ([NH2])	316
C-H	C#CCN=C[CH]N + hydrogen atom ([H])	316
C-H	C#C[CH]N=CCN + hydrogen atom ([H])	335
C-C	[CH]=NCC#C + [CH2]N	352
C-H	C#CCN=[C]CN + hydrogen atom ([H])	407
N-H	C#CCN=CC[NH] + hydrogen atom ([H])	420
C-C	[C]#C + [CH2]N=CCN	466
C-H	[C]#CCN=CCN + hydrogen atom ([H])	558

## C#CCN=CCOC

bond	radicals formed	enthalpy of homolysis (kJ/mol)
C-N	C#C[CH2] + COCC=[N]	257
C-O	C#CCN=C[CH2] + methoxy radical (C[O])	307
C-H	C#C[CH]N=CCOC + hydrogen atom ([H])	334
C-H	C#CCN=C[CH]OC + hydrogen atom ([H])	344
C-O	C#CCN=CC[O] + methyl radical ([CH3])	350
C-C	[CH]=NCC#C + [CH2]OC	360
C-H	C#CCN=CCO[CH2] + hydrogen atom ([H])	404
C-H	C#CCN=[C]COC + hydrogen atom ([H])	407
C-C	[C]#C + [CH2]N=CCOC	463
C-H	[C]#CCN=CCOC + hydrogen atom ([H])	558

## C=C(C)C=NCC(C)=O

bond	radicals formed	enthalpy of homolysis (kJ/mol)
C-C	[CH2]N=CC(=C)C + acetyl radical (C[C]=O)	279
C-N	C=C(C)C=[N] + [CH2]C(C)=O	294
C-H	C=C(C)C=N[CH]C(C)=O + hydrogen atom ([H])	326
C-C	C=C(C)C=NC[C]=O + methyl radical ([CH3])	359
C-H	[CH2]C(=C)C=NCC(C)=O + hydrogen atom ([H])	379
C-H	[CH2]C(=O)CN=CC(=C)C + hydrogen atom ([H])	401
C-C	C=[C]C=NCC(C)=O + methyl radical ([CH3])	408
C-H	C=C(C)[C]=NCC(C)=O + hydrogen atom ([H])	415
C-C	C=[C]C + [CH]=NCC(C)=O	434
C-H	[CH]=C(C)C=NCC(C)=O + hydrogen atom ([H])	472